Calculated geometry (isolated molecules, Å, at the energy minimum):

52
C18H32OS
H 1.30 1.72 -1.26
H -2.44 2.32 -1.29
H 0.11 -1.41 2.60
C -3.72 0.94 -2.35
H 4.20 -0.59 -1.61
H -2.37 -0.88 0.52
H 0.03 0.89 2.74
C 2.25 0.04 -2.25
H -4.44 1.75 -2.51
H -1.57 -0.49 -1.88
H 2.72 1.46 1.44
H -3.66 0.41 -3.31
C 1.89 -2.04 1.57
C 1.65 1.25 1.36
H -0.36 0.72 -2.19
H 1.32 -0.44 -2.56
H 2.79 -0.24 3.41
H 1.22 -2.73 1.06
H 3.36 -0.63 0.87
C 3.25 -1.05 -1.89
H 1.75 -2.33 -1.06
C 2.41 -1.04 0.52
C 1.69 -0.26 3.44
H -5.16 -0.26 0.62
O 0.20 -0.34 0.09
C -1.27 0.53 -1.62
H 2.95 1.41 -0.78
S -3.36 1.26 1.03
H 3.37 -2.68 -0.47
C 1.52 0.19 0.24
C -0.89 0.56 -0.14
H 2.76 -2.62 1.87
H 1.34 1.86 3.36
H -1.54 -0.02 1.80
C 1.12 0.97 2.76
H -5.19 -0.49 -1.76
C -4.68 0.52 0.02
C 2.69 -1.86 -0.74
C -4.29 -0.04 -1.33
H 1.22 -2.36 3.57
C 1.17 -1.55 2.83
H 1.41 -0.23 4.50
C 2.00 0.92 -1.03
H 3.44 -1.69 -2.75
H 1.19 2.18 1.00
C -1.99 0.10 0.82
H 2.60 0.65 -3.08
H -5.41 1.33 -0.10
H -3.59 -0.87 -1.19
C -2.35 1.54 -2.05
H -0.61 1.58 0.13
H -2.01 2.04 -2.96

Structure: C1CCSC[C@@H](O[C@@]23CCCCC[C@H]2CCCC3)CC1

52
C18H32OS
H -0.25 5.89 0.04
H 2.23 -0.44 -0.54
H 3.57 -1.85 -1.87
C -2.78 -2.37 0.15
H -1.96 -1.05 -1.35
H 1.57 -4.01 -1.26
H 1.67 -1.35 1.90
H -1.95 3.96 0.89
C -0.05 4.83 0.21
H -1.65 1.60 1.13
H 0.97 4.77 0.59
H -0.57 -1.21 2.55
C -2.35 -1.56 1.37
C -0.40 -2.37 -0.69
H 0.70 -1.23 -2.16
C 2.97 -2.37 -1.12
H 1.42 2.75 0.35
H 1.57 -2.89 1.09
H -2.96 -1.83 2.23
H 1.22 0.64 1.41
H -2.74 -3.44 0.39
H -2.52 -0.50 1.17
C 0.90 1.98 -0.22
H -3.81 -2.14 -0.11
H 0.70 4.43 -1.75
C 0.39 0.95 0.78
H 3.47 -1.07 0.51
C 0.05 -1.50 0.50
H -0.07 -2.68 -2.77
H 1.64 1.50 -0.85
H -0.91 0.83 2.51
H -0.17 2.19 -2.09
H -2.15 -2.72 -1.88
C -0.16 4.12 -1.14
S -0.37 3.10 2.48
C -1.01 4.34 1.30
O -0.11 -0.16 0.03
C 1.80 -3.08 -1.80
C -1.86 -2.09 -1.04
H -0.35 -3.41 -0.33
C 1.49 -1.81 0.93
C 2.58 -1.35 -0.05
H -0.73 -2.85 1.97
H -1.26 5.17 1.96
C -0.72 1.51 1.69
C 0.50 -2.28 -1.92
C -0.88 -1.80 1.69
H -1.05 4.48 -1.66
C -0.21 2.60 -1.08
H -1.19 2.30 -0.69
H 2.13 -3.40 -2.79
H 3.63 -3.12 -0.67

Structure: C1CCSC[C@@H](O[C@]23CCCCC[C@@H]2CCCC3)CC1

42
C13H24N2O2S
N -2.99 -2.19 -2.93
C -0.01 0.34 -1.62
O 0.34 -0.05 -0.32
H 0.14 -2.96 -3.80
H -0.79 0.94 3.88
C -2.18 -1.42 -1.97
C 3.28 1.28 3.02
H -0.84 -3.97 -2.73
C -0.71 -1.91 -2.09
O -1.32 0.84 -1.62
C -2.27 0.05 -2.34
S 3.07 0.49 1.40
H 3.59 2.32 2.85
C -2.03 -2.65 -3.94
H 1.77 0.22 4.12
H -1.01 2.24 2.74
C -0.09 0.47 1.94
H -2.45 -3.49 -4.50
C -0.75 -2.98 -3.18
H -3.25 0.45 -2.08
H -2.12 0.16 -3.41
H 1.90 2.55 1.08
H -1.04 -0.00 1.72
H 2.52 1.55 4.97
H 0.60 -0.32 2.25
H -2.56 -1.56 -0.96
H 0.65 1.14 -1.95
C 1.84 1.57 0.62
H 4.13 0.75 3.44
H 2.16 1.69 -0.42
H 1.29 2.96 2.98
C 0.94 2.17 3.65
N 0.11 -0.77 -2.51
H -1.85 -1.84 -4.65
C 2.11 1.25 4.00
H -0.36 -2.32 -1.14
C 0.41 1.03 0.62
H -0.26 1.83 0.29
H -3.38 -3.00 -2.46
C -0.30 1.48 3.07
H 1.09 -1.04 -2.56
H 0.62 2.69 4.55

Structure: C1CCSC[C@@H](O[C@H]2N[C@@H]3CCN[C@@H]3CO2)CC1

42
C13H24N2O2S
H 1.97 -3.10 4.55
H 0.00 -0.75 -2.86
H 1.40 0.77 0.89
H -0.83 0.63 1.73
C 0.39 -1.80 3.89
C -0.22 -0.27 1.84
H 1.86 0.08 -1.63
H 2.79 -3.89 2.38
H -0.27 2.76 -3.29
O 1.03 1.84 -1.25
H 2.57 -1.18 1.64
H 1.19 0.15 3.43
S 1.15 -2.95 0.90
C 0.25 -0.39 3.29
C 0.85 0.48 -1.53
H 1.14 -4.38 2.73
H -0.48 0.14 3.91
H -3.89 2.09 -3.54
C 1.77 -3.52 2.50
C -2.83 2.28 -3.75
C 1.89 -1.30 0.80
C 1.72 -2.53 3.66
H 0.25 -1.70 4.97
C -0.18 2.60 -1.18
N -2.23 3.03 -2.62
H 2.52 -1.79 3.56
H -0.86 -1.12 1.59
H -1.77 0.58 -1.84
C -2.02 0.96 -3.94
O 0.17 -0.17 -0.47
N 0.12 0.25 -2.75
H 0.14 3.63 -1.01
H -0.79 2.27 -0.33
H -2.77 2.83 -1.79
H -2.78 2.88 -4.66
H -2.67 0.09 -4.05
C 0.86 -0.18 0.78
C -1.17 0.93 -2.69
H 2.50 -1.26 -0.10
H -0.44 -2.42 3.53
C -0.92 2.41 -2.47
H -1.38 1.02 -4.82

Structure: C1CCSC[C@@H](O[C@H]2N[C@@H]3CCN[C@H]3CO2)CC1

42
C13H24N2O2S
H 1.29 -4.65 -2.51
H -1.77 4.39 3.76
H 1.34 -0.00 -2.30
O 0.12 0.93 -0.45
O 0.39 -1.29 -0.15
H -1.26 -0.35 1.44
C 0.96 -3.49 -4.20
N 0.37 -0.30 -2.35
H -0.69 1.14 4.47
H -1.85 1.45 -0.12
C -0.90 1.47 0.41
C 0.90 -1.95 -4.23
C -0.47 2.91 0.60
H 0.07 3.48 4.72
C 0.21 -2.62 -0.64
H 0.70 3.49 3.10
C 0.24 0.71 2.58
H -1.25 -0.47 -1.08
C 0.27 -1.64 -2.88
N 0.69 -3.89 -2.79
H -2.20 2.72 3.49
H 1.93 -3.85 -4.54
C -0.16 -0.29 -1.01
H 1.04 1.38 4.44
C -1.02 0.68 1.71
H 0.65 -3.28 0.11
C -1.46 3.48 3.25
H -0.80 -1.88 -2.94
H 0.51 2.96 1.07
H 0.20 -3.93 -4.85
H 1.96 -2.44 -1.85
H 0.33 -1.56 -5.07
H 1.09 1.05 1.98
H 0.48 -0.31 2.87
C 0.89 -2.69 -1.99
H 1.90 -1.52 -4.26
C 0.13 1.54 3.86
H -1.89 1.07 2.25
H -0.85 -2.86 -0.75
S -1.64 3.95 1.50
C -0.07 3.05 3.73
H -0.39 3.39 -0.37

Structure: C1CCSC[C@@H](O[C@H]2N[C@H]3CCN[C@@H]3CO2)CC1

17
C5H10S2
C 0.28 -1.28 -0.80
C 0.33 -0.84 0.67
H 0.31 2.63 1.21
S -1.57 1.69 0.04
H -0.66 -0.93 1.12
H 1.24 -1.08 -1.26
H -0.74 -0.99 -2.67
H 1.57 0.57 1.74
C 0.88 0.57 0.89
H 0.97 -1.55 1.20
H 0.13 -2.36 -0.84
H -0.63 1.47 2.16
H 1.46 0.88 0.02
S -0.78 1.16 -1.76
C -0.82 -0.65 -1.64
C -0.16 1.64 1.19
H -1.81 -0.92 -1.27

Structure: C1CCSSCC1